Relaxed molecules, calculated positions (Å). Atoms in no particular order

atom x y z
H1 -1.491 2.129 0.434
H2 -0.202 -1.861 1.188
H3 -2.150 -0.383 -2.278
C4 1.523 1.731 1.594
C5 0.512 -1.149 1.604
H6 -1.661 1.288 1.972
H7 -1.924 -2.080 -2.699
H8 1.935 0.379 -1.086
H9 1.462 2.712 1.121
H10 1.514 -1.564 1.483
H11 -2.103 0.470 0.475
H12 2.559 1.392 1.526
C13 -1.613 -1.295 -2.009
H14 0.874 -2.312 -1.545
H15 1.283 1.856 2.651
F16 -2.043 -1.671 -0.724
Si17 0.262 -1.061 -2.038
Si18 0.359 0.517 0.778
C19 0.840 0.392 -1.037
H20 0.526 1.312 -1.541
H21 0.611 -0.896 -3.467
H22 0.316 -1.065 2.675
C23 -1.388 1.158 0.923

SMILES: C[Si](C)(C)C[SiH2]CF

---

atom x y z
H1 2.034 -1.501 0.886
C2 -1.170 -0.015 0.788
H3 1.330 -2.719 1.966
C4 0.097 2.046 0.158
H5 0.820 -1.032 2.089
C6 0.402 -3.141 -0.458
H7 0.809 2.529 0.838
H8 0.607 -4.055 0.097
H9 0.116 3.758 -1.165
N10 0.025 -2.095 0.475
H11 1.298 -2.900 -1.047
H12 -0.421 -3.336 -1.145
H13 -1.908 -0.514 1.405
C14 1.114 -1.817 1.396
C15 -0.902 1.279 0.970
C16 0.847 1.165 -0.793
C17 -0.609 3.187 -0.585
H18 -1.210 -1.253 -0.926
H19 -1.445 1.835 1.727
H20 -2.106 2.058 -1.060
H21 -1.064 3.861 0.149
O22 -1.574 2.723 -1.506
H23 1.166 -0.688 -1.697
H24 1.620 1.643 -1.385
C25 -0.466 -0.887 -0.210
C26 0.590 -0.130 -0.968

SMILES: CN(C)[C@@H]1C=C[C@@H](CO)C=C1

---

atom x y z
C1 -0.289 -0.048 0.351
C2 -0.278 1.481 0.292
H3 0.507 1.809 2.284
H4 -1.673 -2.458 0.435
H5 -1.292 1.833 0.494
H6 -0.586 -0.338 1.366
H7 -2.330 -2.429 -1.198
H8 2.467 -0.830 -1.383
C9 -1.331 -0.597 -0.624
H10 1.038 -1.731 0.216
H11 -0.600 -2.615 -0.957
H12 -1.060 -0.289 -1.635
C13 -1.490 -2.110 -0.583
H14 -0.056 1.798 -0.732
H15 1.808 0.646 -1.298
C16 1.097 -0.646 0.125
C17 0.687 2.146 1.263
H18 1.766 -0.306 0.923
H19 1.727 1.922 1.023
H20 -2.289 -0.126 -0.394
H21 0.575 3.230 1.244
N22 1.599 -0.341 -1.215

SMILES: CCC(CC)CN